**Electron affinities of radicals, calculated (gas phase, 298.15 K, from a machine-learned potential, ±2 kJ/mol)**

radical: anion | electron affinity (kJ/mol)
C=CC(OC=C[CH]C(C)=O)S(C)(=O)=O: C=CC(OC=C[CH-]C(C)=O)S(C)(=O)=O | 188
C=C[C](OC=CCC(C)=O)S(C)(=O)=O: C=C[C-](OC=CCC(C)=O)S(C)(=O)=O | 225
[CH2]C(=O)N=Cc1ccc(Cl)cc1: [CH2-]C(=O)N=Cc1ccc(Cl)cc1 | 225
[CH2]C(=O)CC=COC(C=C)S(C)(=O)=O: C=CC(OC=CCC([CH2-])=O)S(C)(=O)=O | 227
[CH2]S(=O)(=O)C(C=C)OC=CCC(C)=O: C=CC(OC=CCC(C)=O)S([CH2-])(=O)=O | 227
[NH]C(=O)N1CCCO1: [NH-]C(=O)N1CCCO1 | 277
[C]#Cc1ccc(Cl)cc1: [C-]#Cc1ccc(Cl)cc1 | 325